Calculated acidities of N#CN1CCN(C(=O)O)CC1 (isolated molecules, 298.15 K, machine-learned potential, ±0.02 eV)

ion formed	atom	deprotonation enthalpy (eV)
N#CN1CCN(C(=O)[O-])CC1	O	14.473